Geometry (computed, gas phase, Å, at the energy minimum)

O=C(OCO)OCc1ccc(Cl)cc1, C9H9ClO4

23
O=C(OCO)OCc1ccc(Cl)cc1
O -1.3685 1.1264 1.0196
C -1.7739 0.0293 0.7110
O -2.4113 -0.8090 1.5210
C -2.5511 -0.3008 2.8626
O -3.3956 0.7855 2.9285
O -1.6715 -0.5307 -0.4874
C -0.9427 0.2481 -1.4634
C 0.5367 0.0560 -1.3185
C 1.1400 -1.1010 -1.8100
C 2.5044 -1.3094 -1.6633
C 3.2667 -0.3417 -1.0209
Cl 4.9694 -0.5900 -0.8357
C 2.6898 0.8197 -0.5265
C 1.3213 1.0109 -0.6763
H -1.5525 -0.0722 3.2320
H -3.0036 -1.1179 3.4100
H -2.9161 1.5316 2.5540
H -1.2183 1.2942 -1.3594
H -1.2973 -0.1355 -2.4154
H 0.5378 -1.8479 -2.3103
H 2.9770 -2.2032 -2.0419
H 3.3042 1.5560 -0.0305
H 0.8551 1.9015 -0.2791

Rotational constants (GHz): 1.439, 0.244, 0.230

C#CN1CN[C@@H]2[C@@H]1SCC[C@@H]2S(=O)(=O)N[C@@]1(/C=N/O)NSC[C@H]1Br, C12H18BrN5O3S3

42
C#CN1CN[C@@H]2[C@@H]1SCC[C@@H]2S(=O)(=O)N[C@@]1(/C=N/O)NSC[C@H]1Br
C 4.2124 -3.6734 -2.0804
C 3.6325 -2.8126 -1.4666
N 3.0131 -1.8320 -0.7678
C 2.4788 -0.7101 -1.5655
N 1.6853 0.0680 -0.6154
C 1.3427 -0.8657 0.4908
C 1.8434 -2.2235 0.0149
S 2.2029 -3.3023 1.4193
C 0.7984 -2.7598 2.4580
C -0.3997 -2.2822 1.6416
C -0.1179 -0.9333 0.9523
S -1.2801 -0.7164 -0.3837
O -0.8461 -1.5487 -1.4610
O -2.6007 -0.8321 0.1476
N -1.0974 0.8298 -0.8965
C -1.7156 1.9343 -0.1968
C -3.2185 1.8418 -0.2823
N -3.8956 2.4542 0.5995
O -5.2617 2.3453 0.3558
N -1.2973 2.0456 1.2043
S 0.2892 2.7427 1.2547
C 0.2185 3.4686 -0.4212
C -1.2276 3.2619 -0.8308
Br -1.4498 3.3594 -2.7498
H 4.7354 -4.4325 -2.6043
H 1.8316 -1.0887 -2.3610
H 3.2885 -0.1238 -1.9910
H 2.2675 0.7936 -0.2202
H 1.9325 -0.5933 1.3677
H 1.1056 -2.7015 -0.6344
H 1.1309 -1.9833 3.1472
H 0.5224 -3.6328 3.0452
H -1.2662 -2.1685 2.2911
H -0.6508 -3.0408 0.8986
H -0.3342 -0.1088 1.6312
H -0.1177 0.9540 -1.1573
H -3.6670 1.3056 -1.1098
H -5.6506 2.8003 1.1062
H -1.9583 2.6549 1.6771
H 0.9013 2.9368 -1.0821
H 0.4786 4.5231 -0.4042
H -1.8588 4.0460 -0.4211

Rotational constants (GHz): 0.280, 0.109, 0.096

C#CN1CN[C@@H]2[C@@H]1SCC[C@@H]2S(=O)(=O)N[C@]1(/C=N\O)NSC[C@@H]1Br, C12H18BrN5O3S3

42
C#CN1CN[C@@H]2[C@@H]1SCC[C@@H]2S(=O)(=O)N[C@]1(/C=N\O)NSC[C@@H]1Br
C -1.0388 4.2144 -0.7159
C -0.0458 3.5361 -0.8700
N 1.0323 2.7500 -0.9500
C 1.8733 2.5999 0.2860
N 1.9586 1.1802 0.5497
C 1.9606 0.6401 -0.8023
C 0.8882 1.4298 -1.5565
S 1.2378 1.3944 -3.3314
C 1.1426 -0.4174 -3.4507
C 2.0797 -1.1727 -2.5060
C 1.9000 -0.8614 -1.0035
S 0.4680 -1.7782 -0.4195
O 0.9120 -3.1312 -0.3099
O -0.6878 -1.4831 -1.2137
N 0.1722 -1.1315 1.0752
C -1.1965 -1.0964 1.6139
C -2.1336 -0.3290 0.6856
N -2.1663 0.9235 0.4559
O -1.1669 1.6344 1.1286
N -1.0745 -0.4809 2.9378
S -2.3803 -1.0148 3.9779
C -3.0400 -2.1752 2.7562
C -1.8503 -2.4705 1.8619
Br -0.6298 -3.6886 2.7471
H -1.8304 4.9216 -0.7318
H 1.4206 3.1405 1.1125
H 2.8637 3.0005 0.0771
H 1.1076 0.8817 1.0153
H 2.9167 0.9347 -1.2501
H -0.1114 1.0228 -1.3844
H 1.4147 -0.6483 -4.4795
H 0.1108 -0.7227 -3.2986
H 3.1126 -0.9208 -2.7505
H 1.9590 -2.2452 -2.6678
H 2.7153 -1.3243 -0.4451
H 0.7863 -1.5416 1.7750
H -2.8957 -0.8825 0.1533
H -1.2565 2.5208 0.7389
H -1.1525 0.5239 2.8263
H -3.4074 -3.0622 3.2635
H -3.8441 -1.7225 2.1749
H -2.1242 -2.9484 0.9243

Rotational constants (GHz): 0.300, 0.128, 0.103